Conformers (calculated, isolated molecules, atoms numbered as in the SMILES, hydrogens last, ±0.4 kJ/mol)

O=C(O)C[C@H]1CC[C@@H]([N+](=O)[O-])C1=O

conformer: shape | energy above the lowest (kJ/mol)
1: O1-C2-O3-H14 1°; O1-C2-C4-C5 8°; C2-C4-C5-C6 72°; C7-C8-N9-O10 77° | 0.0
2: O1-C2-O3-H14 -2°; O1-C2-C4-C5 -11°; C2-C4-C5-C6 -64°; C7-C8-N9-O10 5° | 3.7
3: O1-C2-O3-H14 1°; O1-C2-C4-C5 -25°; C2-C4-C5-C6 169°; C7-C8-N9-O10 -137° | 4.0
4: O1-C2-O3-H14 1°; O1-C2-C4-C5 7°; C2-C4-C5-C6 73°; C7-C8-N9-O10 -131° | 5.1

NC[C@]1(C[C@H]2CN[C@H]3NC[C@H]3C2)SCC[C@@H]1F

1: H18-N1-C2-C3 -54°; N1-C2-C3-C4 -51°; C2-C3-C4-C5 -47°; C3-C4-C5-C6 176°; C4 on C5 equatorial; N9 on C8 axial; C10 on C11 axial | 0.0
2: H18-N1-C2-C3 173°; N1-C2-C3-C4 -53°; C2-C3-C4-C5 -62°; C3-C4-C5-C6 100° | 1.0
3: H18-N1-C2-C3 -64°; N1-C2-C3-C4 83°; C2-C3-C4-C5 -50°; C3-C4-C5-C6 174°; C4 on C5 equatorial; N9 on C8 axial; C10 on C11 axial | 4.1
4: H18-N1-C2-C3 86°; N1-C2-C3-C4 -167°; C2-C3-C4-C5 -47°; C3-C4-C5-C6 177°; C4 on C5 equatorial; N9 on C8 axial; C10 on C11 axial | 5.6
5: H18-N1-C2-C3 160°; N1-C2-C3-C4 57°; C2-C3-C4-C5 51°; C3-C4-C5-C6 73°; C4 on C5 equatorial; N9 on C8 axial; C10 on C11 axial | 9.4